## Calculated electron affinities of radicals (gas phase, 298.15 K, machine-learned potential, ±0.6 kcal/mol)

| radical | anion | electron affinity (kcal/mol) |
| --- | --- | --- |
| N#CN1C=C[N]C=C1 | N#CN1C=C[N-]C=C1 | 32.6 |
| O=C[CH]C([SiH3])CC1CC1 | O=C[CH-]C([SiH3])CC1CC1 | 44.9 |
| C=C(C)[C](O)C(=O)Cc1ccc(C(F)(F)F)cc1 | C=C(C)[C-](O)C(=O)Cc1ccc(C(F)(F)F)cc1 | 45.5 |
| Nc1ccc(C[O])cn1 | Nc1ccc(C[O-])cn1 | 51.1 |
| [NH]c1ccc(CO)cn1 | [NH-]c1ccc(CO)cn1 | 51.8 |
| [CH2]C(=O)OCC(=O)c1cccc(C(=O)OC)c1 | [CH2-]C(=O)OCC(=O)c1cccc(C(=O)OC)c1 | 52.7 |
| COC(=O)c1cccc(C(=O)[CH]OC(C)=O)c1 | COC(=O)c1cccc(C(=O)[CH-]OC(C)=O)c1 | 54.9 |
| C=C(C)C([O])C(=O)Cc1ccc(C(F)(F)F)cc1 | C=C(C)C([O-])C(=O)Cc1ccc(C(F)(F)F)cc1 | 67.4 |
| C=C(C)C(O)C(=O)[CH]c1ccc(C(F)(F)F)cc1 | C=C(C)C(O)C(=O)[CH-]c1ccc(C(F)(F)F)cc1 | 69.7 |
| COC(=O)c1cnc(C([O])=O)cn1 | COC(=O)c1cnc(C(=O)[O-])cn1 | 92.6 |